# Isomers, calculated (gas phase, 298.15 K)

## C16H15N7 (±0.014 eV)

isomer: relative enthalpy (eV)
- Cc1ncncc1/C=N\c1ncnc2cnc3c(c12)CNCC3: 0.206
- Cc1ncncc1/C=N/c1ncnc2cnc3c(c12)CNCC3: 0.000

## C11H21NO4 (±0.011 eV)

- CCCC[C@]1(O)CC[C@@H](C=O)N1[C@H](O)OC: 0.152
- CCCC[C@]1(O)CC[C@H](C=O)N1[C@H](O)OC: 0.090
- CCCC[C@]1(O)CC[C@H](C=O)N1[C@@H](O)OC: 0.032
- CCCC[C@]1(O)CC[C@@H](C=O)N1[C@@H](O)OC: 0.000

## C7H16O3S (±0.02 eV)

- COCCCCCS(C)(=O)=O: 0.594
- CC(C)[C@H](CO)CS(C)(=O)=O: 0.063
- C[S@](=O)CC(O)(O)C(C)(C)C: 0.000

## C10H14N2 (±0.02 eV)

- C=CN(N)c1cc(C)cc(C)c1: 1.511
- c1cncc(CNC2CCC2)c1: 1.377
- c1cc2c(nn1)CCCCCC2: 1.061
- c1nc2c([nH]1)[C@H]1CCCC[C@H]1C2: 0.203
- CCc1cnc2c(n1)[C@H](C)CC2: 0.000

## C9H14N6OSi (±0.03 eV)

- Cc1noc(/C=C(\n2cnnn2)[Si](C)(C)C)n1: 0.017
- C[Si](C)(C)[C@H](Oc1cccnn1)n1cnnn1: 0.000

## C7H9FNP (±0.02 eV)

- FC[P@H]Cc1ccncc1: 0.743
- FCC[P@H]c1ccncc1: 0.727
- NC[P@H]c1ccc(F)cc1: 0.638
- CP(C)c1ncccc1F: 0.393
- CP(C)c1ccnc(F)c1: 0.151
- CP(C)c1cccnc1F: 0.120
- N[P@H]Cc1ccc(F)cc1: 0.000

## C8H12O2 (±0.009 eV)

- C=C[C@H]1COC(=O)[C@H]1CC: 0.034
- C=C[C@H]1COC(=O)[C@@H]1CC: 0.000

## C4H6N2OS (±0.016 eV)

- NCc1cc(S)on1: 0.879
- CSc1cc(N)no1: 0.682
- OCc1cc(S)[nH]n1: 0.000